Computed tautomers (gas phase, 298.15 K, ±0.02 eV):

tautomer A,tautomer B,ΔH (A to B) (eV),ΔG (A to B) (eV),B at equilibrium (%)
CSC1C=C(O)N(C(=O)O)C1,CSC1CC(=O)N(C(=O)O)C1,-0.832,-0.838,>99
C=C(O)N1CC(SC)C=C1O,CSC1CC(=O)N(C(C)=O)C1,-1.886,-1.914,>99
C=C(O)N1CC(SC)CC1=O,CSC1CC(=O)N(C(C)=O)C1,-0.742,-0.771,>99
CSC1C=C(O)N(C(C)=O)C1,CSC1CC(=O)N(C(C)=O)C1,-0.713,-0.734,>99
CSC1C=C(O)N(C(C)C)C1,CSC1CC(=O)N(C(C)C)C1,-1.123,-1.142,>99
CSC1C=C(O)N(C(=N)O)C1,CSC1CC(=O)N(C(N)=O)C1,-1.638,-1.659,>99
CSC1CC(=O)N(C(=N)O)C1,CSC1CC(=O)N(C(N)=O)C1,-0.620,-0.647,>99
CSC1C=C(O)N(C(N)=O)C1,CSC1CC(=O)N(C(N)=O)C1,-0.929,-0.949,>99
CSC1C=C(O)N(C=O)C1,CSC1CC(=O)N(C=O)C1,-0.797,-0.812,>99
CSC1C=C(O)N(CO)C1,CSC1CC(=O)N(CO)C1,-1.081,-1.101,>99
CSC1C=C(O)N(Cc2ccccc2)C1,CSC1CC(=O)N(Cc2ccccc2)C1,-1.150,-1.139,>99
CSC1C=C(O)N(F)C1,CSC1CC(=O)N(F)C1,-0.587,-0.587,>99